Reaction energies (calculated, gas phase, 298.15 K, machine-learned potential, ±4 kJ/mol)

reaction                                                                                    type                                             ΔH (kJ/mol)  ΔG (kJ/mol)
CC(C)c1nc(Cc2ccccc2)c[nH]1 + O[N+](=O)[O-] -> CC(C)c1nc(Cc2ccccc2)c([N+](=O)[O-])[nH]1 + O  nitration of the aromatic ring with nitric acid  -131.1       -122.7